**Bond strengths, computed (gas phase, 298.15 K, from a machine-learned potential, ±0.02 eV)**

**C=CC(F)CC**

{"bond": "C-C", "radicals_formed": "C=C[CH]F + [CH2]C", "bond_dissociation_enthalpy_ev": 3.297}
{"bond": "C-H", "radicals_formed": "C=C[C](F)CC + [H]", "bond_dissociation_enthalpy_ev": 3.653}
{"bond": "C-C", "radicals_formed": "[CH2]C(F)C=C + [CH3]", "bond_dissociation_enthalpy_ev": 3.953}
{"bond": "C-H", "radicals_formed": "C=CC(F)[CH]C + [H]", "bond_dissociation_enthalpy_ev": 4.337}
{"bond": "C-F", "radicals_formed": "C=C[CH]CC + [F]", "bond_dissociation_enthalpy_ev": 4.356}
{"bond": "C-C", "radicals_formed": "[CH]=C + CC[CH]F", "bond_dissociation_enthalpy_ev": 4.398}
{"bond": "C-H", "radicals_formed": "[CH2]CC(F)C=C + [H]", "bond_dissociation_enthalpy_ev": 4.413}
{"bond": "C-H", "radicals_formed": "C=[C]C(F)CC + [H]", "bond_dissociation_enthalpy_ev": 4.751}
{"bond": "C-H", "radicals_formed": "[CH]=CC(F)CC + [H]", "bond_dissociation_enthalpy_ev": 4.831}

**CN(C)COCCO**

{"bond": "C-N", "radicals_formed": "[CH3] + C[N]COCCO", "bond_dissociation_enthalpy_ev": 3.419}
{"bond": "C-N", "radicals_formed": "C[N]C + [CH2]OCCO", "bond_dissociation_enthalpy_ev": 3.498}
{"bond": "C-O", "radicals_formed": "[CH2]N(C)C + [O]CCO", "bond_dissociation_enthalpy_ev": 3.557}
{"bond": "C-C", "radicals_formed": "[CH2]OCN(C)C + [CH2]O", "bond_dissociation_enthalpy_ev": 3.676}
{"bond": "C-O", "radicals_formed": "CN(C)C[O] + [CH2]CO", "bond_dissociation_enthalpy_ev": 3.765}
{"bond": "C-H", "radicals_formed": "CN(C)COC[CH]O + [H]", "bond_dissociation_enthalpy_ev": 3.945}
{"bond": "C-H", "radicals_formed": "[CH2]N(C)COCCO + [H]", "bond_dissociation_enthalpy_ev": 4.047}
{"bond": "C-H", "radicals_formed": "CN(C)[CH]OCCO + [H]", "bond_dissociation_enthalpy_ev": 4.098}
{"bond": "C-H", "radicals_formed": "CN(C)CO[CH]CO + [H]", "bond_dissociation_enthalpy_ev": 4.150}
{"bond": "C-O", "radicals_formed": "[CH2]COCN(C)C + [OH]", "bond_dissociation_enthalpy_ev": 4.175}
{"bond": "O-H", "radicals_formed": "CN(C)COCC[O] + [H]", "bond_dissociation_enthalpy_ev": 4.630}

**O=C(CS)OCC1CC1**

{"bond": "C-S", "radicals_formed": "[CH2]C(=O)OCC1CC1 + [SH]", "bond_dissociation_enthalpy_ev": 3.002}
{"bond": "C-H", "radicals_formed": "O=C([CH]S)OCC1CC1 + [H]", "bond_dissociation_enthalpy_ev": 3.646}
{"bond": "C-C", "radicals_formed": "O=[C]OCC1CC1 + [CH2]S", "bond_dissociation_enthalpy_ev": 3.687}
{"bond": "C-O", "radicals_formed": "[O]C(=O)CS + [CH2]C1CC1", "bond_dissociation_enthalpy_ev": 3.785}
{"bond": "S-H", "radicals_formed": "O=C(C[S])OCC1CC1 + [H]", "bond_dissociation_enthalpy_ev": 3.800}
{"bond": "C-H", "radicals_formed": "O=C(CS)O[CH]C1CC1 + [H]", "bond_dissociation_enthalpy_ev": 4.190}
{"bond": "C-O", "radicals_formed": "O=[C]CS + [O]CC1CC1", "bond_dissociation_enthalpy_ev": 4.295}
{"bond": "C-C", "radicals_formed": "[CH2]OC(=O)CS + [CH]1CC1", "bond_dissociation_enthalpy_ev": 4.301}
{"bond": "C-H", "radicals_formed": "O=C(CS)OC[C]1CC1 + [H]", "bond_dissociation_enthalpy_ev": 4.652}
{"bond": "C-H", "radicals_formed": "O=C(CS)OCC1[CH]C1 + [H]", "bond_dissociation_enthalpy_ev": 4.727}

**O=C(NCF)NCF**

{"bond": "C-N", "radicals_formed": "O=[C]NCF + [NH]CF", "bond_dissociation_enthalpy_ev": 4.134}
{"bond": "C-N", "radicals_formed": "[NH]C(=O)NCF + [CH2]F", "bond_dissociation_enthalpy_ev": 4.247}
{"bond": "C-H", "radicals_formed": "O=C(N[CH]F)NCF + [H]", "bond_dissociation_enthalpy_ev": 4.305}
{"bond": "N-H", "radicals_formed": "O=C([N]CF)NCF + [H]", "bond_dissociation_enthalpy_ev": 4.602}
{"bond": "C-F", "radicals_formed": "[CH2]NC(=O)NCF + [F]", "bond_dissociation_enthalpy_ev": 4.801}

**COCC1CN1CC#N**

{"bond": "C-N", "radicals_formed": "COCC1C[N]1 + [CH2]C#N", "bond_dissociation_enthalpy_ev": 3.100}
{"bond": "C-O", "radicals_formed": "C[O] + [CH2]C1CN1CC#N", "bond_dissociation_enthalpy_ev": 3.621}
{"bond": "C-O", "radicals_formed": "[CH3] + N#CCN1CC1C[O]", "bond_dissociation_enthalpy_ev": 3.654}
{"bond": "C-H", "radicals_formed": "COCC1CN1[CH]C#N + [H]", "bond_dissociation_enthalpy_ev": 3.781}
{"bond": "C-C", "radicals_formed": "[CH2]OC + N#CCN1[CH]C1", "bond_dissociation_enthalpy_ev": 4.057}
{"bond": "C-H", "radicals_formed": "CO[CH]C1CN1CC#N + [H]", "bond_dissociation_enthalpy_ev": 4.071}
{"bond": "C-H", "radicals_formed": "[CH2]OCC1CN1CC#N + [H]", "bond_dissociation_enthalpy_ev": 4.169}
{"bond": "C-H", "radicals_formed": "COC[C]1CN1CC#N + [H]", "bond_dissociation_enthalpy_ev": 4.540}
{"bond": "C-H", "radicals_formed": "COCC1[CH]N1CC#N + [H]", "bond_dissociation_enthalpy_ev": 4.640}
{"bond": "C-C", "radicals_formed": "[CH2]N1CC1COC + [C]#N", "bond_dissociation_enthalpy_ev": 4.982}

**C=CC1CCCOC1**

{"bond": "C-H", "radicals_formed": "C=C[C]1CCCOC1 + [H]", "bond_dissociation_enthalpy_ev": 3.688}
{"bond": "C-H", "radicals_formed": "C=CC1[CH]OCCC1 + [H]", "bond_dissociation_enthalpy_ev": 4.172}
{"bond": "C-H", "radicals_formed": "C=CC1CC[CH]OC1 + [H]", "bond_dissociation_enthalpy_ev": 4.205}
{"bond": "C-H", "radicals_formed": "C=CC1[CH]CCOC1 + [H]", "bond_dissociation_enthalpy_ev": 4.309}
{"bond": "C-H", "radicals_formed": "C=CC1C[CH]COC1 + [H]", "bond_dissociation_enthalpy_ev": 4.350}
{"bond": "C-C", "radicals_formed": "[CH]=C + [CH]1CCCOC1", "bond_dissociation_enthalpy_ev": 4.382}
{"bond": "C-H", "radicals_formed": "C=[C]C1CCCOC1 + [H]", "bond_dissociation_enthalpy_ev": 4.676}
{"bond": "C-H", "radicals_formed": "[CH]=CC1CCCOC1 + [H]", "bond_dissociation_enthalpy_ev": 4.818}

**CC#CCC(N)N**

{"bond": "C-C", "radicals_formed": "[CH2]C#CC + N[CH]N", "bond_dissociation_enthalpy_ev": 3.163}
{"bond": "C-N", "radicals_formed": "CC#CC[CH]N + [NH2]", "bond_dissociation_enthalpy_ev": 3.637}
{"bond": "C-H", "radicals_formed": "CC#C[CH]C(N)N + [H]", "bond_dissociation_enthalpy_ev": 3.899}
{"bond": "C-H", "radicals_formed": "[CH2]C#CCC(N)N + [H]", "bond_dissociation_enthalpy_ev": 3.948}
{"bond": "C-H", "radicals_formed": "CC#CC[C](N)N + [H]", "bond_dissociation_enthalpy_ev": 3.977}
{"bond": "N-H", "radicals_formed": "CC#CCC([NH])N + [H]", "bond_dissociation_enthalpy_ev": 4.380}
{"bond": "C-C", "radicals_formed": "[CH3] + [C]#CCC(N)N", "bond_dissociation_enthalpy_ev": 5.421}
{"bond": "C-C", "radicals_formed": "[C]#CC + [CH2]C(N)N", "bond_dissociation_enthalpy_ev": 5.456}

**C=CC(O)N=C=O**

{"bond": "C-N", "radicals_formed": "C=C[CH]O + [N]=C=O", "bond_dissociation_enthalpy_ev": 3.285}
{"bond": "C-H", "radicals_formed": "C=C[C](O)N=C=O + [H]", "bond_dissociation_enthalpy_ev": 3.376}
{"bond": "C-O", "radicals_formed": "C=C[CH]N=C=O + [OH]", "bond_dissociation_enthalpy_ev": 3.429}
{"bond": "C-C", "radicals_formed": "[CH]=C + O=C=N[CH]O", "bond_dissociation_enthalpy_ev": 4.094}
{"bond": "O-H", "radicals_formed": "C=CC([O])N=C=O + [H]", "bond_dissociation_enthalpy_ev": 4.632}
{"bond": "C-H", "radicals_formed": "C=[C]C(O)N=C=O + [H]", "bond_dissociation_enthalpy_ev": 4.827}
{"bond": "C-H", "radicals_formed": "[CH]=CC(O)N=C=O + [H]", "bond_dissociation_enthalpy_ev": 4.864}